## Conformers (calculated, gas phase, atoms numbered as in the SMILES, hydrogens last, machine-learned potential, ±0.1 kcal/mol)

### CP(C)[C@H]1C=CCC[C@@H]1OC(F)(F)F

| conformer | shape | relative energy (kcal/mol) |
| --- | --- | --- |
| 1 | C1-P2-C4-C5 66°; C8-C9-O10-C11 136°; C9-O10-C11-F12 -63° | 0.00 |
| 2 | C1-P2-C4-C5 -36°; C8-C9-O10-C11 108°; C9-O10-C11-F12 -178° | 0.16 |
| 3 | C1-P2-C4-C5 59°; C8-C9-O10-C11 99°; C9-O10-C11-F12 -60° | 0.67 |
| 4 | C1-P2-C4-C5 -86°; C8-C9-O10-C11 109°; C9-O10-C11-F12 62° | 0.79 |
| 5 | C1-P2-C4-C5 68°; C8-C9-O10-C11 174°; C9-O10-C11-F12 -38° | 0.98 |

### CP(C)[C@H]1C=CCC[C@H]1c1ccc(N)cc1

| conformer | shape | relative energy (kcal/mol) |
| --- | --- | --- |
| 1 | C1-P2-C4-C5 47°; C8-C9-C10-C11 28°; C12-C13-N14-H33 27° | 0.00 |
| 2 | C1-P2-C4-C5 76°; C8-C9-C10-C11 85°; C12-C13-N14-H33 28° | 2.06 |
| 3 | C1-P2-C4-C5 177°; C8-C9-C10-C11 85°; C12-C13-N14-H33 -156° | 2.15 |
| 4 | C1-P2-C4-C5 67°; C8-C9-C10-C11 -154°; C12-C13-N14-H33 -156° | 3.07 |

### CP(C)[C@H]1C=CCC[C@@H]1c1ccc(N)cc1

| conformer | shape | relative energy (kcal/mol) |
| --- | --- | --- |
| 1 | C1-P2-C4-C5 56°; C8-C9-C10-C11 -97°; C12-C13-N14-H33 -27° | 0.00 |
| 2 | C1-P2-C4-C5 54°; C8-C9-C10-C11 118°; C12-C13-N14-H33 -27° | 0.05 |
| 3 | C1-P2-C4-C5 -43°; C8-C9-C10-C11 -61°; C12-C13-N14-H33 -27° | 0.65 |
| 4 | C1-P2-C4-C5 -44°; C8-C9-C10-C11 81°; C12-C13-N14-H33 -28° | 1.19 |

### CP(C)[C@H]1CCC=C[C@H]1C(N)=O

| conformer | shape | relative energy (kcal/mol) |
| --- | --- | --- |
| 1 | C1-P2-C4-C5 174°; C8-C9-C10-N11 38°; C9-C10-N11-H27 -13° | 0.00 |
| 2 | C1-P2-C4-C5 -33°; C8-C9-C10-N11 -137°; C9-C10-N11-H27 -169° | 0.54 |
| 3 | C1-P2-C4-C5 50°; C8-C9-C10-N11 29°; C9-C10-N11-H27 170° | 0.77 |
| 4 | C1-P2-C4-C5 -170°; C8-C9-C10-N11 44°; C9-C10-N11-H27 -17° | 1.54 |
| 5 | C1-P2-C4-C5 67°; C8-C9-C10-N11 -121°; C9-C10-N11-H27 -13° | 2.11 |

### CP(C)[C@H]1CCC=C[C@@H]1C(N)=O

| conformer | shape | relative energy (kcal/mol) |
| --- | --- | --- |
| 1 | C1-P2-C4-C5 63°; C8-C9-C10-N11 -14°; C9-C10-N11-H27 -2° | 0.00 |
| 2 | C1-P2-C4-C5 69°; C8-C9-C10-N11 92°; C9-C10-N11-H27 4° | 0.72 |
| 3 | C1-P2-C4-C5 162°; C8-C9-C10-N11 -17°; C9-C10-N11-H27 -178° | 0.77 |
| 4 | C1-P2-C4-C5 68°; C8-C9-C10-N11 -61°; C9-C10-N11-H27 17° | 1.23 |
| 5 | C1-P2-C4-C5 64°; C8-C9-C10-N11 65°; C9-C10-N11-H27 -171° | 1.57 |

### CP(C)[C@H]1CCC=C[C@@H]1C1CCC1

| conformer | shape | relative energy (kcal/mol) |
| --- | --- | --- |
| 1 | C1-P2-C4-C5 66°; C8-C9-C10-C11 168° | 0.00 |
| 2 | C1-P2-C4-C5 -96°; C8-C9-C10-C11 63° | 0.61 |
| 3 | C1-P2-C4-C5 163°; C8-C9-C10-C11 -54° | 1.41 |
| 4 | C1-P2-C4-C5 62°; C8-C9-C10-C11 -52° | 1.48 |
| 5 | C1-P2-C4-C5 62°; C8-C9-C10-C11 55° | 1.74 |